Effects of one substituent, calculated (isolated molecules, 298.15 K, ±2 kJ/mol)

Bond dissociation enthalpy:

| substituent | molecule | product | bond dissociation enthalpy (kJ/mol) |
| --- | --- | --- | --- |
| tert-butyl | CC(C)(C)CC(N)CS(C)(=O)=O | CC(C)(C)CC([NH])CS(C)(=O)=O + [H] | 422.0 |
| formyl | CS(=O)(=O)CC(N)CC=O | CS(=O)(=O)CC([NH])CC=O + [H] | 423.6 |
| hydroxymethyl | CS(=O)(=O)CC(N)CCO | CS(=O)(=O)CC([NH])CCO + [H] | 424.9 |
| acetoxy | CC(=O)OCC(N)CS(C)(=O)=O | CC(=O)OCC([NH])CS(C)(=O)=O + [H] | 425.8 |
| acetamido | CC(=O)NCC(N)CS(C)(=O)=O | CC(=O)NCC([NH])CS(C)(=O)=O + [H] | 426.2 |

| substituent | molecule | product | bond dissociation enthalpy (kJ/mol) |
| --- | --- | --- | --- |
| phenyl | NCCNC(=O)c1cccc(-c2ccccc2)c1 | NCCNC(=O)c1cc[c]c(-c2ccccc2)c1 + [H] | 471.1 |
| amino | NCCNC(=O)c1cccc(N)c1 | NCCNC(=O)c1cc[c]c(N)c1 + [H] | 474.0 |
| ethynyl | C#Cc1cccc(C(=O)NCCN)c1 | C#Cc1[c]ccc(C(=O)NCCN)c1 + [H] | 477.2 |
| cyano | N#Cc1cccc(C(=O)NCCN)c1 | N#Cc1[c]ccc(C(=O)NCCN)c1 + [H] | 479.7 |
| fluoro | NCCNC(=O)c1cccc(F)c1 | NCCNC(=O)c1cc[c]c(F)c1 + [H] | 482.6 |

Proton affinity:

| substituent | molecule | product | proton affinity (kJ/mol) |
| --- | --- | --- | --- |
| nitro | O=C(CCF)OC(=O)C[N+](=O)[O-] | O=C(CCF)OC(=[OH+])C[N+](=O)[O-] | 802.8 |
| H | CC(=O)OC(=O)CCF | CC(=[OH+])OC(=O)CCF | 827.8 |
| methyl | CCC(=O)OC(=O)CCF | CCC(=[OH+])OC(=O)CCF | 832.2 |
| silyl | O=C(C[SiH3])OC(=O)CCF | O=C(CCF)OC(=[OH+])C[SiH3] | 845.7 |
| hydroxymethyl | O=C(CCO)OC(=O)CCF | O=C(CCF)OC(=[OH+])CCO | 859.0 |